Conformers (computed, gas phase, atoms numbered as in the SMILES, hydrogens last, ±0.4 kJ/mol)

CCOc1ncccc1CCCc1ccncn1:

| conformer | shape | relative energy (kJ/mol) |
| --- | --- | --- |
| 1 | C1-C2-O3-C4 -178°; C2-O3-C4-N5 -1°; C8-C9-C10-C11 -110°; C9-C10-C11-C12 56°; C10-C11-C12-C13 60° | 0.00 |
| 2 | C1-C2-O3-C4 180°; C2-O3-C4-N5 -2°; C8-C9-C10-C11 -107°; C9-C10-C11-C12 70°; C10-C11-C12-C13 -66° | 0.51 |
| 3 | C1-C2-O3-C4 -81°; C2-O3-C4-N5 -1°; C8-C9-C10-C11 102°; C9-C10-C11-C12 -67°; C10-C11-C12-C13 -67° | 1.82 |
| 4 | C1-C2-O3-C4 -178°; C2-O3-C4-N5 -3°; C8-C9-C10-C11 108°; C9-C10-C11-C12 -69°; C10-C11-C12-C13 71° | 1.82 |
| 5 | C1-C2-O3-C4 -179°; C2-O3-C4-N5 0°; C8-C9-C10-C11 -101°; C9-C10-C11-C12 -176°; C10-C11-C12-C13 -63° | 2.47 |

CP(C)c1cc(Nc2nc(F)cn2C(=O)O)ncn1:

| conformer | shape | relative energy (kJ/mol) |
| --- | --- | --- |
| 1 | C1-P2-C4-C5 -29°; C5-C6-N7-C8 -1°; C6-N7-C8-N9 2°; C12-N13-C14-O15 179°; N13-C14-O16-H29 180°; hydrogen bond N7-H···O15 1.98 Å | 0.00 |
| 2 | C1-P2-C4-C5 127°; C5-C6-N7-C8 -1°; C6-N7-C8-N9 1°; C12-N13-C14-O15 -180°; N13-C14-O16-H29 180°; hydrogen bond N7-H···O15 1.98 Å | 4.53 |
| 3 | C1-P2-C4-C5 130°; C5-C6-N7-C8 1°; C6-N7-C8-N9 -2°; C12-N13-C14-O15 0°; N13-C14-O16-H29 -180° | 10.40 |
| 4 | C1-P2-C4-C5 130°; C5-C6-N7-C8 0°; C6-N7-C8-N9 0°; C12-N13-C14-O15 0°; N13-C14-O16-H29 180° | 15.23 |

O=Cc1ccccc1O[C@H](CC(F)(F)F)C(F)(F)F:

| conformer | shape | relative energy (kJ/mol) |
| --- | --- | --- |
| 1 | O1-C2-C3-C4 2°; C7-C8-O9-C10 52°; C8-O9-C10-C11 -140°; O9-C10-C11-C12 76°; C10-C11-C12-F13 175° | 0.00 |
| 2 | O1-C2-C3-C4 -2°; C7-C8-O9-C10 -32°; C8-O9-C10-C11 -131°; O9-C10-C11-C12 75°; C10-C11-C12-F13 56° | 0.51 |
| 3 | O1-C2-C3-C4 -178°; C7-C8-O9-C10 -119°; C8-O9-C10-C11 -150°; O9-C10-C11-C12 175°; C10-C11-C12-F13 79° | 8.76 |
| 4 | O1-C2-C3-C4 171°; C7-C8-O9-C10 -49°; C8-O9-C10-C11 -118°; O9-C10-C11-C12 92°; C10-C11-C12-F13 -52° | 8.85 |
| 5 | O1-C2-C3-C4 176°; C7-C8-O9-C10 -117°; C8-O9-C10-C11 -174°; O9-C10-C11-C12 80°; C10-C11-C12-F13 -61° | 10.69 |

COC(=O)CC(=O)OC(=O)C[Si](C)(C)C:

| conformer | shape | relative energy (kJ/mol) |
| --- | --- | --- |
| 1 | C1-O2-C3-O4 -1°; O2-C3-C5-C6 -171°; C3-C5-C6-O7 -134°; C5-C6-O8-C9 22°; C6-O8-C9-O10 21° | 0.00 |
| 2 | C1-O2-C3-O4 0°; O2-C3-C5-C6 -179°; C3-C5-C6-O7 -132°; C5-C6-O8-C9 25°; C6-O8-C9-O10 22° | 5.54 |
| 3 | C1-O2-C3-O4 -2°; O2-C3-C5-C6 -12°; C3-C5-C6-O7 130°; C5-C6-O8-C9 -15°; C6-O8-C9-O10 -17° | 5.83 |
| 4 | C1-O2-C3-O4 -4°; O2-C3-C5-C6 -92°; C3-C5-C6-O7 19°; C5-C6-O8-C9 -28°; C6-O8-C9-O10 -12° | 7.77 |
| 5 | C1-O2-C3-O4 0°; O2-C3-C5-C6 -170°; C3-C5-C6-O7 -103°; C5-C6-O8-C9 176°; C6-O8-C9-O10 132° | 10.71 |

C=C/C=N\COc1ccccc1:

| conformer | shape | relative energy (kJ/mol) |
| --- | --- | --- |
| 1 | C1-C2-C3-N4 -177°; C3-N4-C5-O6 -56°; N4-C5-O6-C7 -74°; C5-O6-C7-C8 10° | 0.00 |
| 2 | C1-C2-C3-N4 -179°; C3-N4-C5-O6 -175°; N4-C5-O6-C7 -75°; C5-O6-C7-C8 -173° | 2.10 |
| 3 | C1-C2-C3-N4 -180°; C3-N4-C5-O6 -180°; N4-C5-O6-C7 180°; C5-O6-C7-C8 -180° | 6.41 |
| 4 | C1-C2-C3-N4 -179°; C3-N4-C5-O6 -61°; N4-C5-O6-C7 -178°; C5-O6-C7-C8 0° | 7.03 |

CC(C)(C)c1ncncc1S(N)(=O)=O:

| conformer | shape | relative energy (kJ/mol) |
| --- | --- | --- |
| 1 | C1-C2-C5-N6 18°; C9-C10-S11-N12 -102°; C10-S11-N12-H26 -64° | 0.00 |
| 2 | C1-C2-C5-N6 -140°; C9-C10-S11-N12 103°; C10-S11-N12-H26 111° | 0.41 |
| 3 | C1-C2-C5-N6 -94°; C9-C10-S11-N12 15°; C10-S11-N12-H26 -122° | 2.26 |
| 4 | C1-C2-C5-N6 29°; C9-C10-S11-N12 126°; C10-S11-N12-H26 -105° | 9.44 |
| 5 | C1-C2-C5-N6 -150°; C9-C10-S11-N12 -122°; C10-S11-N12-H26 -67° | 14.08 |